Enthalpies of isomers (computed, gas phase, 298.15 K, ±0.019 eV):

C10H16O2:

isomer,ΔH relative to the lowest isomer listed (eV)
C=C(CO/C=C\OC)C1CCC1,3.563
C=C(CO/C=C\CO)C1CCC1,3.046
C=CC[C@@H](O)C(=O)CC1CCC1,1.928
C=C(C)[C@@H]1CC[C@@H](CCO)C1=O,1.012
C1C[C@@H]2CC[C@@H]3OCO[C@@H]3[C@H]2C1,0.843
CC[C@@H]1CCC=C[C@@H]1OC(C)=O,0.331
CC(C)[C@@H]1CCC=C[C@H]1C(=O)O,0.096
COC(=O)[C@@H]1C[C@H]2CCC[C@@H]1C2,0.000

C2H5ClN2OS:

isomer,ΔH relative to the lowest isomer listed (eV)
OCNC(=S)NCl,1.205
O=C(NS)NCCl,0.000